# Enthalpies of isomers (computed, isolated molecules, 298.15 K)

## C10H12OS (±0.2 kcal/mol)

isomer               enthalpy above the lowest of these (kcal/mol)
CS/C(C)=C/Oc1ccccc1  0.0
CS/C(C)=C\Oc1ccccc1  0.8

## C8H12O (±0.19 kcal/mol)

isomer            enthalpy above the lowest of these (kcal/mol)
C=COC/C=C/C(=C)C  0.0
C=COC/C=C\C(=C)C  3.4

## C11H13N2OP (±0.7 kcal/mol)

isomer                          enthalpy above the lowest of these (kcal/mol)
CP(C)/C(Cc1ccc(C#N)cc1)=N/O     0.0
CP(C)[C@@H](Cc1ccc(C#N)cc1)N=O  15.9

## C13H13NS (±0.2 kcal/mol)

isomer                    enthalpy above the lowest of these (kcal/mol)
Nc1ccc(/C=C/Cc2cccs2)cc1  0.0
Nc1ccc(/C=C\Cc2cccs2)cc1  1.3

## C6H12ClNO (±0.19 kcal/mol)

isomer                    enthalpy above the lowest of these (kcal/mol)
NC[C@@H](CCl)C[C@H]1CO1   0.0
NC[C@@H](CCl)C[C@@H]1CO1  0.0

## C8H11NO (±0.2 kcal/mol)

isomer              enthalpy above the lowest of these (kcal/mol)
C#CC1(/C=N/O)CCCC1  0.0
C#CC1(/C=N\O)CCCC1  0.8

## C13H11F3OS (±0.3 kcal/mol)

isomer                                  enthalpy above the lowest of these (kcal/mol)
C=C[C@@H](C=O)S/C=C/c1ccc(C(F)(F)F)cc1  0.0
C=C[C@@H](C=O)S/C=C\c1ccc(C(F)(F)F)cc1  0.7

## C14H21N3O2S (±0.3 kcal/mol)

isomer                                                   enthalpy above the lowest of these (kcal/mol)
C[C@@](C(=O)O)(c1ccn[nH]1)[C@@H]1SCC[C@@H]2NCCC[C@H]21   0.0
C[C@@](C(=O)O)(c1ccn[nH]1)[C@@H]1SCC[C@@H]2NCCC[C@@H]21  1.9
C[C@@](C(=O)O)(c1ccn[nH]1)[C@@H]1SCC[C@H]2NCCC[C@@H]12   2.6
C[C@@](C(=O)O)(c1ccn[nH]1)[C@@H]1SCC[C@H]2NCCC[C@H]12    6.5